# Calculated isomers (isolated molecules, 298.15 K)

## C6H12N2O (±0.8 kJ/mol)

isomer,ΔH relative to the lowest isomer listed (kJ/mol)
CC(=O)C[N@]1C[C@H]1CN,0.0
CC(=O)C[N@]1C[C@@H]1CN,11.2

## C10H10N2O2S2 (±3 kJ/mol)

isomer,ΔH relative to the lowest isomer listed (kJ/mol)
NS(=O)(=O)CSc1ccc2ncccc2c1,0.0
CS(=O)(=O)c1ccncc1Nc1ccsc1,73.4
Cc1ccnc2cc(S)nc(S(C)(=O)=O)c12,40.2

## C6H9BO3 (±1.9 kJ/mol)

isomer,ΔH relative to the lowest isomer listed (kJ/mol)
CC(=O)CC#CCB(O)O,33.3
C=C(/C=C/[C@H]1CO1)B(O)O,106.9
CC(=O)CCC#CB(O)O,13.4
O=C=C(CB(O)O)C1CC1,56.5
O=C[C@H]1C[C@@H]1/C=C/B(O)O,30.5
C=C(C)C(=C=O)CB(O)O,0.0

## C7H15NO3S (±0.9 kJ/mol)

isomer,ΔH relative to the lowest isomer listed (kJ/mol)
CC(C)(C)C/C(=N\O)S(C)(=O)=O,0.0
CC(C)(C)C/C(=N/O)S(C)(=O)=O,12.0

## C11H14Cl2FNO4 (±1.2 kJ/mol)

isomer,ΔH relative to the lowest isomer listed (kJ/mol)
COC(=O)[C@H]1C[C@H]2[C@@H](N[C@@](Cl)(C(=O)OC)[C@@H]2F)[C@H]1Cl,66.1
COC(=O)[C@H]1C[C@@H]2[C@H](N[C@](Cl)(C(=O)OC)[C@H]2F)[C@H]1Cl,61.1
COC(=O)[C@H]1C[C@H]2[C@@H](N[C@](Cl)(C(=O)OC)[C@@H]2F)[C@@H]1Cl,58.8
COC(=O)[C@H]1C[C@H]2[C@H](N[C@](Cl)(C(=O)OC)[C@@H]2F)[C@@H]1Cl,0.0

## C15H16BrClF2O3 (±1.3 kJ/mol)

isomer,ΔH relative to the lowest isomer listed (kJ/mol)
CO[C@H]1C[C@]2(Cl)[C@H](CO[C@@](F)(Cc3ccccc3)[C@@]2(F)Br)O1,21.0
CO[C@H]1C[C@]2(Cl)[C@@H](CO[C@](F)(Cc3ccccc3)[C@]2(F)Br)O1,3.8
CO[C@H]1C[C@]2(Cl)[C@H](CO[C@@](F)(Cc3ccccc3)[C@]2(F)Br)O1,16.8
CO[C@H]1C[C@]2(Cl)[C@H](CO[C@](F)(Cc3ccccc3)[C@@]2(F)Br)O1,0.0